## Computed enthalpies of isomers (gas phase, 298.15 K)

### C7H10ClN5S (±1 kJ/mol)

| isomer | relative enthalpy (kJ/mol) |
| --- | --- |
| CS[C@]1(Cl)Nc2nn(/C=C/CN)nc21 | 0 |
| CS[C@]1(Cl)Nc2nn(/C=C\CN)nc21 | 7 |

### C4H6O3 (±1.4 kJ/mol)

| isomer | relative enthalpy (kJ/mol) |
| --- | --- |
| C[C@H](C=O)C(=O)O | 0 |
| C=C[C@H](O)C(=O)O | 45 |
| C=C[C@H]1OCOO1 | 392 |

### C8H4ClN3O2 (±3 kJ/mol)

| isomer | relative enthalpy (kJ/mol) |
| --- | --- |
| O=[N+]([O-])c1ncnc2cc(Cl)ccc12 | 0 |
| O=[N+]([O-])c1cc2cncnc2cc1Cl | 13 |

### C7H14ClNO (±0.8 kJ/mol)

| isomer | relative enthalpy (kJ/mol) |
| --- | --- |
| CN(C)[C@H]1CCC[C@H](Cl)O1 | 0 |
| CN(C)[C@H]1CCC[C@@H](Cl)O1 | 11 |

### C10H10ClF (±0.9 kJ/mol)

| isomer | relative enthalpy (kJ/mol) |
| --- | --- |
| Fc1ccc(/C=C/CCCl)cc1 | 0 |
| Fc1ccc(/C=C\CCCl)cc1 | 8 |

### C5H6F3NO4S (±1 kJ/mol)

| isomer | relative enthalpy (kJ/mol) |
| --- | --- |
| O=[N+]([O-])[C@]1(OC(F)(F)F)CSC[C@H]1O | 0 |
| O=[N+]([O-])[C@]1(OC(F)(F)F)CSC[C@@H]1O | 1 |

### C13H11NO3 (±1.1 kJ/mol)

| isomer | relative enthalpy (kJ/mol) |
| --- | --- |
| C=C[C@H](O/C=C/C(=O)O)c1ccc(C#N)cc1 | 0 |
| C=C[C@H](O/C=C\C(=O)O)c1ccc(C#N)cc1 | 13 |

### C7H10FNO (±0.8 kJ/mol)

| isomer | relative enthalpy (kJ/mol) |
| --- | --- |
| C=C/C=C(\F)C(=O)N(C)C | 0 |
| C=C/C=C(/F)C(=O)N(C)C | 4 |